Bonds broken and formed (calculated, isolated molecules, 298.15 K, bond dissociation enthalpies in kJ/mol, machine-learned potential, ±2 kJ/mol):

CCCCCCC=O + Cl (hydrogen chloride) → O=CCCl + CCCCC (pentane)
Broken: C-C in CCCCCCC=O 343.1, Cl-H in Cl (hydrogen chloride) 431.1
Formed: C-Cl in O=CCCl 312.3, C-H in CCCCC (pentane) 424.0
ΔH = 774.2 - 736.3 = 37.9 kJ/mol

CC(C)(C)CC(C)(C)N + ClCl (chlorine) → CC(C)(N)CC(C)(C)CCl + Cl (hydrogen chloride)
Broken: C-H in CC(C)(C)CC(C)(C)N 421.9, Cl-Cl in ClCl (chlorine) 242.0
Formed: C-Cl in CC(C)(N)CC(C)(C)CCl 362.0, H-Cl in Cl (hydrogen chloride) 431.1
ΔH = 663.9 - 793.1 = -129.2 kJ/mol